**Geometry of CC#CC[C@@H](C#N)c1ccc(N)cc1, C12H12N2, computed (isolated molecules, Å, at the energy minimum)**

Rotational constants (GHz): 0.724, 0.549, 0.340

26
CC#CC[C@@H](C#N)c1ccc(N)cc1 C12H12N2
H 0.679 1.770 -4.302
H -0.447 2.701 -2.392
H -0.584 1.363 2.265
C -1.062 1.443 -0.771
C 1.484 -1.096 2.320
C 0.318 0.706 -2.613
H -1.878 -1.184 1.205
C 0.460 -0.459 2.347
C -0.790 0.293 2.332
H 3.561 -1.247 2.634
C 2.731 -1.852 2.274
H -1.342 0.125 3.258
C -2.969 0.578 1.251
N -3.965 1.154 1.369
H 0.911 -1.357 -2.535
C -0.402 1.709 -1.961
H 2.667 -2.746 2.892
C -1.021 0.174 -0.199
C -0.305 -0.826 -0.851
H 1.185 0.188 -4.374
C 0.358 -0.568 -2.042
H 2.953 -2.157 1.253
H -1.629 2.232 -0.293
C -1.680 -0.113 1.132
N 1.029 0.985 -3.780
H -0.260 -1.818 -0.421